**Computed geometry (isolated molecules, Å, at the energy minimum)**

30
C10H17NO2
C -2.713 0.972 0.239
C 2.266 -1.838 -1.706
C 1.257 -2.452 0.499
O -2.651 1.804 1.117
H -0.120 -1.912 2.053
H 1.349 3.079 0.962
H -3.139 -1.090 0.369
C -0.442 1.600 -0.609
H 3.058 -1.394 -2.293
H 2.982 2.390 0.932
H -0.568 2.552 -0.094
C 0.308 0.644 0.277
H 1.328 -0.900 2.002
H 0.499 -2.937 -0.118
C 1.993 2.339 0.489
H -4.382 -0.043 1.106
H 1.696 -3.213 1.149
C 0.579 -1.405 1.389
C -3.699 -0.160 0.271
H -1.720 0.071 -1.438
H 0.147 1.790 -1.508
H -4.252 -0.207 -0.668
C -1.807 1.051 -0.975
H -2.292 1.721 -1.691
H 3.164 -1.412 0.132
N -0.189 -0.483 0.570
H 1.429 -2.269 -2.240
H 2.069 2.545 -0.578
C 2.317 -1.863 -0.375
O 1.533 1.018 0.736

Structure: C=CCC/N=C(/CCC(C)=O)OC